# Computed enthalpies of homolysis (gas phase, 298.15 K, ±2 kJ/mol)

## CC(C)c1cc(C(F)(F)F)ccn1

bond: radicals formed, enthalpy of homolysis (kJ/mol)
C-C: [CH3] + C[CH]c1cc(C(F)(F)F)ccn1, 323.2
C-C: C[CH]C + FC(F)(F)c1c[c]ncc1, 414.4
C-C: CC(C)c1c[c]ccn1 + F[C](F)F, 453.9
C-F: CC(C)c1cc([C](F)F)ccn1 + [F], 495.2
C-H: [CH2]C(C)c1cc(C(F)(F)F)ccn1 + [H], 427.4
C-H: C[C](C)c1cc(C(F)(F)F)ccn1 + [H], 360.4
C-H: CC(C)c1[c]c(C(F)(F)F)ccn1 + [H], 478.0
C-H: CC(C)c1cc(C(F)(F)F)[c]cn1 + [H], 481.6
C-H: CC(C)c1cc(C(F)(F)F)c[c]n1 + [H], 449.6

## ClC1CCN(Cc2ccccc2)CC1

C-Cl: [Cl] + [CH]1CCN(Cc2ccccc2)CC1, 360.5
C-N: ClC1CC[N]CC1 + [CH2]c1ccccc1, 293.5
C-C: [CH2]N1CCC(Cl)CC1 + [c]1ccccc1, 400.3
C-H: Cl[C]1CCN(Cc2ccccc2)CC1 + [H], 404.7
C-H: ClC1[CH]CN(Cc2ccccc2)CC1 + [H], 416.4
C-H: ClC1C[CH]N(Cc2ccccc2)CC1 + [H], 387.7
C-H: ClC1CCN([CH]c2ccccc2)CC1 + [H], 354.8
C-H: ClC1CCN(Cc2[c]cccc2)CC1 + [H], 471.3
C-H: ClC1CCN(Cc2c[c]ccc2)CC1 + [H], 470.6
C-H: ClC1CCN(Cc2cc[c]cc2)CC1 + [H], 472.1

## CSCC=CC(=O)CO

C-S: [CH3] + O=C(C=CC[S])CO, 315.3
C-S: C[S] + [CH2]C=CC(=O)CO, 235.2
C-C: [CH2]SC + [CH]=CC(=O)CO, 396.5
C-C: [CH]=CCSC + O=[C]CO, 416.8
C-C: CSCC=C[C]=O + [CH2]O, 344.1
C-O: [CH2]C(=O)C=CCSC + [OH], 378.7
C-H: [CH2]SCC=CC(=O)CO + [H], 395.5
C-H: CS[CH]C=CC(=O)CO + [H], 326.7
C-H: CSC[C]=CC(=O)CO + [H], 455.0
C-H: CSCC=[C]C(=O)CO + [H], 457.7
C-H: CSCC=CC(=O)[CH]O + [H], 334.2
O-H: CSCC=CC(=O)C[O] + [H], 452.8